**Enthalpies of isomers (computed, gas phase, 298.15 K)**

C7H15NO3 (±0.5 kcal/mol)

isomer: enthalpy above the lowest of these (kcal/mol)
CC(C)[C@H](O)[C@@H](O)CC(N)=O: 0.0
CCC[C@H](O)[C@@H](O)NC(C)=O: 0.5
CC(=O)CC[C@H](O)[C@@H](O)CN: 16.2
CCC(CC(N)=O)(OC)OC: 17.1
CN(C)CC(=O)C[C@H](O)CO: 33.8

C12H11F3O (±0.7 kcal/mol)

FC(F)(F)C1=CCC[C@H]1Oc1ccccc1: 0.0
FC(F)(F)OC1=C[C@H](Cc2ccccc2)C1: 14.8

C7H12O (±0.18 kcal/mol)

OC[C@@H]1C[C@H]2C[C@H]2C1: 0.0
OC[C@H]1C[C@H]2C[C@H]2C1: 3.3

C12H15NO2 (±0.2 kcal/mol)

COC(=O)c1cccc(/C=C/CCN)c1: 0.0
COC(=O)c1cccc(/C=C\CCN)c1: 1.9